# Calculated geometry (isolated molecules, Å, at the energy minimum)

## N#CBCOC(F)(F)F, C3H3BF3NO

Rotational constants (GHz): 4.781, 0.647, 0.635

12
N#CBCOC(F)(F)F C3H3BF3NO
N -2.196 3.057 -1.151
C -1.912 2.044 -0.661
B -1.524 0.706 -0.020
C -0.040 0.263 -0.135
O 0.161 -0.998 0.516
C 1.418 -1.462 0.463
F 2.293 -0.629 1.036
F 1.838 -1.651 -0.793
F 1.461 -2.616 1.097
H -2.347 0.064 0.533
H 0.243 0.196 -1.191
H 0.607 1.027 0.308

## C[Si](C)(C)[C@@H]1SC[C@](F)(/C=N\c2cc(Cl)ccc2F)CS1, C14H18ClF2NS2Si

Rotational constants (GHz): 0.644, 0.092, 0.086

39
C[Si](C)(C)[C@@H]1SC[C@](F)(/C=N\c2cc(Cl)ccc2F)CS1 C14H18ClF2NS2Si
C -3.976 -2.025 2.566
Si -2.118 -2.159 2.593
C -1.544 -3.709 1.738
C -1.469 -2.065 4.336
C -1.420 -0.648 1.658
S -2.164 -0.544 0.020
C -1.374 0.961 -0.586
C 0.153 0.937 -0.613
F 0.527 2.201 -1.065
C 0.664 -0.120 -1.569
N 1.492 -0.018 -2.525
C 2.198 1.154 -2.851
C 1.955 1.795 -4.064
C 2.725 2.888 -4.432
Cl 2.385 3.687 -5.931
C 3.766 3.347 -3.638
C 4.031 2.693 -2.441
C 3.250 1.619 -2.069
F 3.505 0.998 -0.901
C 0.751 0.801 0.784
S 0.378 -0.759 1.607
H -4.310 -1.070 2.974
H -4.421 -2.820 3.168
H -4.368 -2.110 1.552
H -0.455 -3.774 1.725
H -1.928 -4.592 2.252
H -1.894 -3.741 0.706
H -1.763 -1.130 4.815
H -1.866 -2.885 4.935
H -0.381 -2.125 4.358
H -1.697 0.248 2.224
H -1.749 1.115 -1.598
H -1.680 1.810 0.027
H 0.221 -1.099 -1.412
H 1.165 1.435 -4.706
H 4.358 4.193 -3.951
H 4.832 3.012 -1.791
H 1.835 0.865 0.717
H 0.385 1.634 1.388

## C[Si](C)(C)/C(=C(/C#N)c1ncn[nH]1)[C@H]1CCC[C@H](Cl)CC1, C15H23ClN4Si

Rotational constants (GHz): 0.452, 0.150, 0.126

44
C[Si](C)(C)/C(=C(/C#N)c1ncn[nH]1)[C@H]1CCC[C@H](Cl)CC1 C15H23ClN4Si
C 0.604 -0.408 3.455
Si 0.531 0.848 2.082
C -1.103 1.755 2.239
C 1.843 2.172 2.165
C 0.523 -0.015 0.369
C 1.621 -0.525 -0.244
C 1.597 -1.000 -1.606
N 1.694 -1.360 -2.704
C 2.960 -0.655 0.337
N 3.304 -0.586 1.612
C 4.644 -0.804 1.577
N 5.149 -1.011 0.374
N 4.055 -0.913 -0.407
C -0.822 -0.042 -0.352
C -0.832 1.013 -1.470
C -2.118 1.090 -2.290
C -2.325 -0.139 -3.175
C -3.092 -1.279 -2.521
Cl -4.866 -0.951 -2.618
C -2.751 -1.547 -1.061
C -1.255 -1.467 -0.749
H -0.235 -1.103 3.385
H 0.532 0.099 4.420
H 1.533 -0.971 3.424
H -1.304 2.417 1.396
H -1.052 2.377 3.136
H -1.955 1.086 2.359
H 2.853 1.773 2.175
H 1.743 2.855 1.320
H 1.694 2.756 3.076
H 5.261 -0.818 2.457
H 4.120 -1.047 -1.402
H -1.575 0.281 0.368
H -0.640 1.984 -1.005
H -0.002 0.832 -2.157
H -2.052 1.973 -2.925
H -2.987 1.244 -1.644
H -2.848 0.129 -4.092
H -1.348 -0.526 -3.478
H -2.955 -2.183 -3.111
H -3.141 -2.530 -0.799
H -3.288 -0.830 -0.438
H -1.044 -2.116 0.104
H -0.671 -1.857 -1.582

## C[Si](C)(C)/C(=C(/C#N)c1ncn[nH]1)[C@H]1CCC[C@@H](Cl)CC1, C15H23ClN4Si

Rotational constants (GHz): 0.481, 0.151, 0.132

44
C[Si](C)(C)/C(=C(/C#N)c1ncn[nH]1)[C@H]1CCC[C@@H](Cl)CC1 C15H23ClN4Si
C -0.742 0.630 -2.410
Si -1.635 0.456 -0.769
C -3.075 -0.671 -1.165
C -2.156 2.150 -0.196
C -0.485 -0.333 0.555
C -0.964 -1.044 1.606
C -0.077 -1.785 2.469
N 0.573 -2.448 3.164
C -2.366 -1.168 2.014
N -3.329 -0.273 1.867
C -4.393 -0.872 2.463
N -4.151 -2.065 2.978
N -2.847 -2.236 2.681
C 1.026 -0.206 0.441
C 1.563 -1.175 -0.621
C 3.064 -1.096 -0.892
C 3.465 0.192 -1.615
C 3.815 1.344 -0.682
Cl 3.760 2.873 -1.642
C 2.930 1.486 0.547
C 1.438 1.269 0.300
H 0.190 1.190 -2.389
H -1.428 1.170 -3.069
H -0.553 -0.337 -2.876
H -2.796 -1.722 -1.061
H -3.942 -0.487 -0.538
H -3.358 -0.512 -2.207
H -2.688 2.081 0.750
H -1.297 2.810 -0.075
H -2.820 2.601 -0.937
H -5.365 -0.417 2.529
H -2.357 -3.060 2.985
H 1.460 -0.530 1.392
H 1.310 -2.185 -0.290
H 1.042 -1.017 -1.566
H 3.330 -1.944 -1.524
H 3.631 -1.219 0.034
H 2.643 0.502 -2.264
H 4.320 0.019 -2.269
H 4.852 1.266 -0.362
H 3.276 0.768 1.295
H 3.102 2.475 0.969
H 1.159 1.683 -0.669
H 0.878 1.834 1.047

## C=C[C@H](CO)OC(=O)CNC(C)=O, C8H13NO4

Rotational constants (GHz): 1.113, 0.541, 0.482

26
C=C[C@H](CO)OC(=O)CNC(C)=O C8H13NO4
C -1.627 0.986 3.412
C -0.712 0.549 2.550
C -1.054 -0.237 1.330
C -0.469 -1.641 1.350
O -0.812 -2.374 0.203
O -0.456 0.412 0.180
C -1.275 0.782 -0.808
O -2.475 0.822 -0.754
C -0.521 1.156 -2.074
N 0.908 0.984 -2.029
C 1.447 -0.256 -1.936
C 2.942 -0.324 -1.785
O 0.753 -1.262 -1.984
H -1.347 1.524 4.306
H -2.681 0.813 3.241
H 0.342 0.734 2.726
H -2.130 -0.282 1.177
H -0.877 -2.170 2.211
H 0.617 -1.572 1.477
H -0.300 -2.041 -0.546
H -0.941 0.531 -2.860
H -0.752 2.192 -2.310
H 1.490 1.776 -1.836
H 3.170 -0.851 -0.861
H 3.415 0.656 -1.770
H 3.347 -0.906 -2.609

## C#CCNC(=O)c1cccc(-c2ccccc2)c1, C16H13NO

Rotational constants (GHz): 1.226, 0.166, 0.151

31
C#CCNC(=O)c1cccc(-c2ccccc2)c1 C16H13NO
C -6.609 0.600 -1.670
C -5.561 0.019 -1.784
C -4.284 -0.680 -1.897
N -3.231 0.100 -1.273
C -1.959 -0.376 -1.292
O -1.672 -1.400 -1.892
C -0.938 0.428 -0.552
C -1.116 1.773 -0.232
C -0.120 2.452 0.459
C 1.046 1.796 0.831
C 1.241 0.449 0.511
C 2.487 -0.249 0.896
C 3.071 -1.185 0.038
C 4.242 -1.840 0.397
C 4.847 -1.572 1.620
C 4.273 -0.644 2.482
C 3.103 0.013 2.122
C 0.238 -0.221 -0.188
H -7.538 1.106 -1.578
H -4.356 -1.667 -1.435
H -4.030 -0.842 -2.944
H -3.495 0.802 -0.605
H -2.004 2.304 -0.547
H -0.246 3.500 0.692
H 1.825 2.340 1.348
H 2.616 -1.384 -0.922
H 4.685 -2.555 -0.282
H 5.758 -2.082 1.899
H 4.733 -0.437 3.438
H 2.650 0.716 2.807
H 0.346 -1.265 -0.447